# Computed effects of one substituent (gas phase, 298.15 K, ±0.02 eV)

## Bond dissociation enthalpy

{"substituent": "fluoro", "molecule": "COC(=O)c1ccc(F)[nH]1", "product": "COC(=O)C1=CC=C(F)[N]1 + [H]", "bond_dissociation_enthalpy_ev": 3.969}
{"substituent": "chloro", "molecule": "COC(=O)c1ccc(Cl)[nH]1", "product": "COC(=O)C1=CC=C(Cl)[N]1 + [H]", "bond_dissociation_enthalpy_ev": 4.115}
{"substituent": "ethyl", "molecule": "CCc1ccc(C(=O)OC)[nH]1", "product": "CCC1=CC=C(C(=O)OC)[N]1 + [H]", "bond_dissociation_enthalpy_ev": 4.221}
{"substituent": "aminomethyl", "molecule": "COC(=O)c1ccc(CN)[nH]1", "product": "COC(=O)C1=CC=C(CN)[N]1 + [H]", "bond_dissociation_enthalpy_ev": 4.255}
{"substituent": "acetyl", "molecule": "COC(=O)c1ccc(C(C)=O)[nH]1", "product": "COC(=O)C1=CC=C(C(C)=O)[N]1 + [H]", "bond_dissociation_enthalpy_ev": 4.432}

{"substituent": "isopropyl", "molecule": "CC(C)COC(=O)c1cccc(C(N)=O)c1", "product": "CC(C)COC(=O)c1[c]c(C(N)=O)ccc1 + [H]", "bond_dissociation_enthalpy_ev": 4.851}
{"substituent": "mercapto", "molecule": "NC(=O)c1cccc(C(=O)OCS)c1", "product": "NC(=O)c1[c]c(C(=O)OCS)ccc1 + [H]", "bond_dissociation_enthalpy_ev": 4.856}
{"substituent": "acetyl", "molecule": "CC(=O)COC(=O)c1cccc(C(N)=O)c1", "product": "CC(=O)COC(=O)c1[c]c(C(N)=O)ccc1 + [H]", "bond_dissociation_enthalpy_ev": 4.861}
{"substituent": "chloro", "molecule": "NC(=O)c1cccc(C(=O)OCCl)c1", "product": "NC(=O)c1[c]c(C(=O)OCCl)ccc1 + [H]", "bond_dissociation_enthalpy_ev": 4.891}
{"substituent": "bromo", "molecule": "NC(=O)c1cccc(C(=O)OCBr)c1", "product": "NC(=O)c1[c]c(C(=O)OCBr)ccc1 + [H]", "bond_dissociation_enthalpy_ev": 4.897}

## Proton affinity

{"substituent": "H", "molecule": "C#CCC(C)N", "product": "C#CCC(C)[NH3+]", "proton_affinity_ev": 9.582}
{"substituent": "carboxy", "molecule": "C#CCC(N)CC(=O)O", "product": "C#CCC([NH3+])CC(=O)O", "proton_affinity_ev": 9.740}
{"substituent": "cyclopropyl", "molecule": "C#CCC(N)CC1CC1", "product": "C#CCC([NH3+])CC1CC1", "proton_affinity_ev": 9.779}
{"substituent": "amino", "molecule": "C#CCC(N)CN", "product": "C#CCC([NH3+])CN", "proton_affinity_ev": 9.949}
{"substituent": "acetamido", "molecule": "C#CCC(N)CNC(C)=O", "product": "C#CCC([NH3+])CNC(C)=O", "proton_affinity_ev": 10.121}